Calculated conformers of C#CC(=O)/C=C/[C@H](O)C(=C)C (isolated molecules, atoms numbered as in the SMILES, hydrogens last, ±0.4 kJ/mol)

{"conformer": "1", "shape": "C2-C3-C5-C6 1°; C5-C6-C7-O8 4°; C6-C7-O8-H16 -179°; C6-C7-C9-C10 -118°", "relative_energy_kj_per_mol": 0.00}
{"conformer": "2", "shape": "C2-C3-C5-C6 -1°; C5-C6-C7-O8 9°; C6-C7-O8-H16 62°; C6-C7-C9-C10 -105°", "relative_energy_kj_per_mol": 3.10}
{"conformer": "3", "shape": "C2-C3-C5-C6 1°; C5-C6-C7-O8 2°; C6-C7-O8-H16 -76°; C6-C7-C9-C10 19°", "relative_energy_kj_per_mol": 3.42}
{"conformer": "4", "shape": "C2-C3-C5-C6 -179°; C5-C6-C7-O8 2°; C6-C7-O8-H16 180°; C6-C7-C9-C10 -120°", "relative_energy_kj_per_mol": 4.38}
{"conformer": "5", "shape": "C2-C3-C5-C6 0°; C5-C6-C7-O8 -137°; C6-C7-O8-H16 -176°; C6-C7-C9-C10 -126°", "relative_energy_kj_per_mol": 5.02}